**Geometry (calculated, isolated molecules, Å, at the energy minimum)**

O=C(O)C[C@]12NCN[C@]1(/C=N\O)CCCS2, C9H15N3O3S:

Rotational constants (GHz): 0.834, 0.405, 0.335

31
C9H15N3O3S
O 2.68 2.27 1.17
C 2.66 1.51 0.23
O 3.48 1.67 -0.83
C 1.77 0.31 0.09
C 0.29 0.70 0.28
N 0.01 1.21 1.61
C -0.03 0.01 2.48
N -0.17 -1.13 1.55
C -0.63 -0.54 0.29
C -2.08 -0.08 0.42
N -3.09 -0.81 0.71
O -2.73 -2.17 0.88
C -0.46 -1.39 -0.96
C -0.84 -0.60 -2.21
C -0.06 0.70 -2.41
S -0.20 1.87 -1.02
H 4.01 2.46 -0.65
H 1.95 -0.15 -0.87
H 2.04 -0.41 0.86
H 0.74 1.85 1.91
H -0.88 0.09 3.17
H 0.88 -0.10 3.06
H -0.85 -1.80 1.89
H -2.33 0.97 0.30
H -3.58 -2.57 1.10
H -1.09 -2.27 -0.88
H 0.57 -1.74 -1.01
H -1.90 -0.37 -2.18
H -0.68 -1.23 -3.09
H -0.45 1.25 -3.27
H 0.99 0.50 -2.61

O=C(O)C[C@]12NCN[C@@]1(/C=N/O)CCCS2, C9H15N3O3S:

Rotational constants (GHz): 0.569, 0.440, 0.358

31
C9H15N3O3S
O -3.47 -0.54 0.58
C -2.92 0.51 0.39
O -3.59 1.63 0.09
C -1.44 0.77 0.51
C -0.60 -0.43 0.08
N -0.81 -1.57 0.93
C 0.32 -2.48 0.72
N 1.42 -1.64 0.20
C 0.93 -0.25 0.26
C 1.20 0.23 1.67
N 1.55 1.43 1.88
O 1.74 1.65 3.26
C 1.64 0.65 -0.75
C 1.40 0.32 -2.22
C -0.07 0.37 -2.58
S -1.01 -0.88 -1.67
H -4.53 1.39 0.07
H -1.18 1.65 -0.07
H -1.24 0.99 1.56
H -1.73 -1.98 0.83
H 0.11 -3.28 -0.00
H 0.59 -2.94 1.67
H 1.55 -1.88 -0.77
H 1.08 -0.47 2.49
H 2.02 2.57 3.28
H 2.70 0.62 -0.52
H 1.32 1.67 -0.56
H 1.95 1.05 -2.82
H 1.80 -0.66 -2.48
H -0.24 0.15 -3.63
H -0.49 1.36 -2.38

O=C(O)C[C@]12NCN[C@@]1(/C=N\O)CCCS2, C9H15N3O3S:

Rotational constants (GHz): 0.586, 0.487, 0.376

31
C9H15N3O3S
O -3.37 -2.44 -0.53
C -2.73 -1.64 0.10
O -2.94 -1.44 1.41
C -1.71 -0.73 -0.56
C -0.41 -0.49 0.22
N -0.75 0.13 1.53
C -0.75 1.59 1.31
N -0.20 1.86 -0.02
C 0.47 0.63 -0.44
C 0.61 0.47 -1.93
N -0.07 0.88 -2.92
O -1.21 1.61 -2.57
C 1.88 0.69 0.17
C 2.67 -0.61 0.20
C 1.98 -1.65 1.06
S 0.37 -2.11 0.39
H -2.25 -0.81 1.72
H -1.49 -1.15 -1.54
H -2.20 0.23 -0.72
H -0.03 -0.12 2.20
H -0.15 2.06 2.10
H -1.76 1.99 1.38
H -0.94 2.09 -0.66
H 1.47 -0.11 -2.26
H -1.57 1.85 -3.43
H 1.79 1.07 1.19
H 2.43 1.46 -0.38
H 2.81 -1.02 -0.80
H 3.67 -0.41 0.61
H 2.54 -2.59 1.09
H 1.88 -1.30 2.09

CCOC1CCSCC1, C7H14OS:

Rotational constants (GHz): 2.528, 0.821, 0.774

23
C7H14OS
C -1.40 2.73 0.44
C -1.50 1.23 0.37
O -0.36 0.75 -0.32
C -0.40 -0.64 -0.61
C 0.73 -0.90 -1.60
C 2.10 -0.59 -1.01
S 2.48 -1.63 0.41
C 1.02 -1.22 1.40
C -0.27 -1.50 0.64
H -1.38 3.16 -0.56
H -0.48 3.02 0.96
H -2.25 3.14 0.99
H -2.41 0.92 -0.16
H -1.55 0.81 1.38
H -1.36 -0.87 -1.10
H 0.69 -1.94 -1.92
H 0.56 -0.26 -2.48
H 2.88 -0.79 -1.74
H 2.16 0.45 -0.72
H 1.08 -1.84 2.30
H 1.08 -0.18 1.70
H -0.31 -2.55 0.35
H -1.12 -1.32 1.30